Calculated geometry (gas phase, Å, at the energy minimum)

26
C7H13F3O2S
C -0.5131 0.0868 0.7272
C 1.2350 1.9850 3.6041
O -1.9128 -2.4868 -3.4544
H -1.2561 0.8584 0.5062
H 0.9053 -0.3974 -3.4085
C -0.0349 -0.5463 -0.5732
H 1.3624 -0.0741 1.7673
H -1.7449 -1.8676 -0.7897
H 1.1441 1.4425 0.9135
H -1.9054 -0.3576 -1.6893
F 0.7658 2.5461 4.7249
C 0.6306 0.6978 1.5241
C 0.1324 1.3501 2.8053
H -1.0203 -0.6694 1.3325
S -0.7145 -2.0200 -2.8211
H 0.2662 -1.3228 -4.7904
H -0.5926 2.1341 2.5864
H -0.3511 0.6198 3.4537
H 0.6808 -1.3422 -0.3639
F 2.1672 1.0948 3.9685
C 0.0095 -0.7979 -3.8733
H 0.4872 0.2080 -1.1661
C -1.1963 -1.1209 -1.3675
O 0.3151 -2.9482 -2.4515
F 1.8617 2.9482 2.9141
H -0.7212 -0.0205 -4.0788

Structure: CS(=O)(=O)CCCCCC(F)(F)F

20
C6H10F3P
P -1.1574 0.3999 0.1608
H -2.4303 1.4637 1.9291
F 1.5516 -2.3371 -2.4815
H -1.7021 2.6154 -0.6592
H -0.6925 1.5923 2.2651
C 1.3130 -1.0315 -0.5692
H -0.0558 2.5954 0.0016
H -1.5507 0.0600 2.5327
C 0.7402 -1.4528 -1.8820
H 1.5598 -1.8902 1.4554
H -0.0176 -2.3098 0.6325
C -1.4785 0.9354 1.8886
H 1.1922 0.5216 0.9460
C -0.7832 2.0342 -0.5873
C 0.5543 -0.1815 0.4195
H -0.3941 1.8887 -1.5937
H 2.3701 -0.8280 -0.6568
F 0.6167 -0.4133 -2.7242
C 0.8246 -1.6378 0.7077
F -0.4601 -2.0244 -1.7851

Structure: CP(C)[C@H]1C[C@H]1C(F)(F)F

20
C6H10F3P
P 0.7963 -1.2929 -0.2089
H 2.5314 -0.2459 1.1863
F -3.0055 0.8261 0.5879
H 2.9906 -0.3112 -0.5277
H 0.4192 0.7024 -2.3684
C 2.5101 -0.8573 0.2830
H 0.1925 0.9602 0.7110
C 0.0225 1.1622 -1.4756
C -2.2618 1.4695 -0.3237
H -1.6675 -0.2761 -1.4286
F -1.7222 2.5320 0.2892
H 0.1485 2.2313 -1.4012
C 0.0681 0.3722 -0.1921
F -3.1071 1.9375 -1.2517
C -1.2341 0.5735 -0.9201
C 0.1617 -1.9013 1.4018
H 0.3751 -1.2029 2.2121
H 3.0785 -1.7697 0.4591
H 0.6196 -2.8625 1.6329
H -0.9157 -2.0470 1.3349

Structure: CP(C)[C@H]1C[C@@H]1C(F)(F)F

19
C7H6N2O4
C 1.0427 1.2833 -0.0866
O -0.1255 1.0613 2.0852
C 0.9662 2.3905 -0.9639
C 0.2265 1.6398 0.9459
N -1.2072 -2.1066 1.5683
H 0.1982 0.1510 2.0846
H 1.4679 2.5439 -1.9052
N 0.1774 3.3277 -0.5051
O 0.0484 -1.7252 1.0830
C -2.0221 -1.9713 0.5582
C -1.3616 -1.4975 -0.6078
H 1.9051 -1.7129 -0.9196
H 0.9269 -0.6070 -1.9096
H -1.7803 -1.2781 -1.5721
H -3.0628 -2.2101 0.6987
O -0.3013 2.8381 0.7293
O 1.8041 0.1505 -0.1794
C -0.0737 -1.3667 -0.2135
C 1.1712 -0.9106 -0.8903

Structure: Oc1oncc1OCc1ccno1

28
C9H15NO3
H -2.5330 -0.8092 2.7105
H -3.1763 -0.0611 0.4502
C -2.1721 -0.3364 0.7671
C -0.0426 0.7277 1.2915
C -0.6162 -0.4628 -1.0289
O -1.9787 -1.7101 0.3670
C -0.8004 -1.8388 -0.4172
C 1.4444 0.5251 1.0519
H -0.3452 0.2530 3.4056
H -0.1514 -1.1604 2.3535
C -0.5786 -0.1517 2.4222
H 1.9912 0.7287 1.9730
N -2.0152 -0.1266 2.1748
C -1.0312 0.4711 0.1146
H -1.3624 -0.3372 -1.8194
H 1.8269 1.2000 0.2878
O 0.8470 1.0274 -2.1061
H 0.0615 -2.1104 0.1984
O 1.5457 -1.0938 -1.8765
C 2.0877 1.3040 -2.7650
H -1.3906 1.4168 -0.2812
C 0.7128 -0.2433 -1.6907
H 2.0599 2.3596 -3.0084
H 1.6754 -0.4972 0.7545
H -0.2029 1.7634 1.5943
H 2.1804 0.7027 -3.6653
H 2.9220 1.0821 -2.1037
H -0.9579 -2.6224 -1.1545

Structure: COC(=O)[C@H]1CO[C@H]2NC[C@@H](C)[C@H]21

31
C11H15N3O2
H 3.8881 3.0040 -2.8348
C 2.3916 2.2536 0.0518
H -3.5202 -3.3023 1.3867
C 3.3863 2.8742 -0.8828
H -0.6197 -3.1882 -0.6232
H -3.3163 -3.9005 -0.2694
H -2.0236 -4.1225 0.9287
H -3.9435 -1.0682 0.6613
C -2.7985 -3.4410 0.5840
C 0.7008 0.6245 0.5921
H -0.7245 -0.8318 1.0124
C -3.2465 -1.2165 -0.1611
H -3.8060 -1.5790 -1.0345
O 4.2426 3.6431 -0.4849
H -1.6705 -2.4139 -1.8112
C 0.5728 1.1950 1.8597
H 1.7197 0.6754 -1.2742
N 3.2878 2.5200 -2.1926
H -0.1392 0.7810 2.5622
N -2.2078 -2.1563 0.2414
C -0.2511 -1.1281 -0.8948
C -1.2222 -2.2988 -0.8167
O 0.3415 -0.8668 -1.9264
H -2.8007 -0.2557 -0.4143
C 2.2696 2.8162 1.3183
C 1.6180 1.1536 -0.3149
H 2.4750 2.0580 -2.5517
H 2.8936 3.6591 1.5745
H 1.2534 2.7112 3.2044
C 1.3567 2.2819 2.2182
N -0.1069 -0.4813 0.2919

Structure: CN(C)CC(=O)Nc1cccc(C(N)=O)c1